Calculated geometry (gas phase, Å, at the energy minimum)

36
C14H19NOS
C -3.9295 1.1511 0.6036
H 1.1499 2.9206 -1.3941
H 1.5729 -0.8399 1.5348
C 1.3528 -0.3839 -1.5211
H -3.8041 -0.5423 -0.7091
H -4.7023 1.6377 0.0251
H -1.3338 -2.5243 1.2903
C -3.4313 -0.0781 0.1949
C 1.4304 -1.5016 0.6810
H -2.6865 -2.7184 0.1777
S -0.8176 -1.9114 -0.9768
H 2.7407 -2.5628 -0.6886
O 3.0806 0.6781 -0.1615
C 2.8045 1.8839 -0.8264
C -3.4360 1.7578 1.7566
C 2.7556 -1.6623 -0.0722
C 0.4778 -0.8280 -0.3306
H -3.8228 2.7159 2.0738
H 3.6241 -1.7028 0.5823
C -2.4447 1.1260 2.4958
C -1.9513 -0.1100 2.0859
H -2.0530 1.5921 3.3889
H 1.0415 -2.4517 1.0446
H 1.4977 1.1339 -3.0350
C -2.4402 -0.7243 0.9357
N 1.3866 1.9873 -1.0874
C -1.8874 -2.0433 0.4839
C 0.9901 0.9877 -2.0697
H -1.1780 -0.6016 2.6633
H 3.5250 -0.5137 -1.7856
C 2.7846 -0.4497 -0.9797
H -0.0854 1.0470 -2.2389
H -0.0046 0.0433 0.1104
H 3.1161 2.6906 -0.1681
H 1.2767 -1.1197 -2.3276
H 3.4008 1.9170 -1.7563
SMILES: c1ccc(CS[C@H]2CC[C@@H]3OCNC[C@@H]32)cc1

42
C17H24S
H -0.5449 -1.7236 -0.6629
H -1.0857 0.0115 -4.0516
H 0.9240 0.1530 -0.6244
H -2.5779 1.6730 -0.2911
H 2.0038 -2.6950 4.5856
C 0.5556 1.0692 -3.1524
H -0.6036 -0.1084 1.1930
H -1.1878 1.7670 -2.1076
H 1.9498 2.6199 2.1076
H 0.9092 -0.6791 5.5180
H 0.3094 2.3829 -1.4497
H 0.4834 -0.5097 -4.6280
C -0.0510 -1.3233 -2.7052
H 1.6112 0.8821 -2.9295
C 1.9132 -1.8009 3.9854
H -2.6504 -1.7719 -1.9095
C 2.2870 -0.6222 1.9178
H 0.5260 1.8794 -3.8825
C 1.2960 -0.6665 4.5087
H -2.7604 1.0428 1.3371
H 0.6741 1.3540 4.1346
C -2.2568 -0.8220 -1.5406
H 0.9891 -1.5862 -2.4880
C -0.0606 -0.1974 -3.7351
C 2.4084 -1.7765 2.6886
H 2.6761 -0.6065 0.9071
C -2.9121 -0.4589 -0.2133
C -0.1302 0.3672 -0.8366
C 1.6711 0.5154 2.4326
C -2.3283 0.8300 0.3583
H -0.5242 -2.2192 -3.1139
H -2.7470 -1.2699 0.5022
C 1.5276 1.7549 1.5957
H 2.0580 1.6415 0.6502
C -0.1568 1.4917 -1.8711
S -0.1980 2.2222 1.2846
C -0.7390 -0.9317 -1.3964
H -2.5147 -0.0670 -2.2868
H 2.8876 -2.6524 2.2741
C -0.8125 0.7082 0.4942
C 1.1725 0.4797 3.7365
H -3.9914 -0.3575 -0.3353
SMILES: c1ccc(CS[C@H]2CCC[C@H]3CCCC[C@H]32)cc1

42
C17H24S
H 1.5019 -3.9145 -0.1990
H -2.3131 2.4355 1.5603
C -1.5264 2.7954 -0.4216
H 2.3307 1.1843 1.2627
H -2.4839 3.0997 -0.8479
C -0.4096 1.4468 1.3854
H 0.4991 -0.5545 4.0768
H -0.5195 2.7036 -2.3415
H -1.2612 1.1955 -1.8172
C -0.5909 -3.5711 -0.5452
H 1.2038 2.4905 -0.5896
H -2.3203 1.0271 0.5087
C 0.7672 -3.3061 -0.7081
H 1.0582 -1.5215 1.8699
C -1.7364 1.9085 0.7966
H 1.2261 0.9752 3.6134
H -0.9135 -4.3835 0.0904
H -2.5829 -2.9917 -1.0946
H 0.1496 2.3388 1.7039
C -1.1068 -1.7442 -2.0287
C -0.6977 2.0674 -1.4734
C 0.6935 -0.3065 -3.0360
C 0.6367 1.6036 -0.8979
H 1.3402 -0.6550 -3.8427
C 1.1819 -2.2602 -1.5206
C 0.4506 0.7163 0.3415
S 1.7278 0.9222 -2.1921
H -1.8400 -1.1352 -2.5431
H -1.2300 1.0988 3.3450
C 1.7740 0.2866 0.9676
H -0.0980 -0.1843 0.0418
C 1.5535 -0.5986 2.1882
C 0.2480 -1.4623 -2.1840
C -0.6267 0.5612 2.6095
C -1.5273 -2.7899 -1.2107
H -1.2074 -0.3160 2.3030
C 0.6883 0.1038 3.2272
H 2.3820 -0.2313 0.2269
H -1.0068 3.7097 -0.1202
H -0.1637 0.1812 -3.4974
H 2.5129 -0.8854 2.6220
H 2.2360 -2.0401 -1.6289
SMILES: c1ccc(CS[C@H]2CCC[C@H]3CCCC[C@@H]32)cc1

42
C17H24S
H 4.4161 -0.0400 -0.4245
H -2.9375 -2.3432 0.3243
C -2.5112 -1.0411 2.0045
H 0.1042 -0.3242 2.1931
H 0.6576 2.4555 -0.7115
H -1.8755 0.5434 3.3333
H -3.5247 -1.0979 2.4040
S -0.1195 -2.6611 0.4938
H -1.9214 -1.7989 2.5292
C 2.8263 -1.4531 -0.6731
C -1.0896 1.2132 -0.6623
C 1.7158 -1.8369 -1.4278
C 0.1526 1.7972 1.9314
H -1.4903 3.0800 1.3631
H 0.0822 3.8434 1.2560
H -1.0078 0.9410 -1.7182
C -0.3896 2.5432 -0.4042
H 1.2190 1.7190 1.6971
C 1.3695 -1.0820 -2.5454
H -1.2049 -1.3939 -1.1838
C 2.0998 0.0521 -2.8921
H 0.0783 2.0517 2.9914
C 0.8670 -2.9961 -0.9977
H -2.5601 1.0977 1.8182
C -0.4496 2.9079 1.0751
C -1.1284 -1.2558 -0.1019
H -2.1557 1.3189 -0.4447
H 3.7606 1.3162 -2.3900
H -3.1745 -0.6305 0.0056
H 0.5816 0.0347 -0.1082
H 1.4821 -3.8540 -0.7267
C -0.4988 0.4353 1.6842
C 3.5609 -0.3283 -1.0195
H -0.8369 3.3322 -1.0112
H 1.8105 0.6354 -3.7552
C 3.1939 0.4345 -2.1269
C -2.5264 -1.3513 0.5117
H 3.0934 -2.0266 0.2052
C -0.4691 0.1003 0.1861
H 0.1968 -3.3008 -1.8014
C -1.9109 0.3374 2.2610
H 0.5144 -1.3748 -3.1418
SMILES: c1ccc(CS[C@H]2CCC[C@@H]3CCCC[C@@H]32)cc1